Conformers, computed (gas phase, atoms numbered as in the SMILES, hydrogens last, machine-learned potential, ±0.4 kJ/mol)

CC[C@H](N)C(=O)NCc1ccc([N+](=O)[O-])cc1

conformer,shape,relative energy (kJ/mol)
1,C1-C2-C3-N4 61°; C2-C3-N4-H24 155°; C2-C3-C5-O6 -68°; C3-C5-N7-C8 -172°; C5-N7-C8-C9 85°,0.00
2,C1-C2-C3-N4 -63°; C2-C3-N4-H24 80°; C2-C3-C5-O6 -39°; C3-C5-N7-C8 178°; C5-N7-C8-C9 91°; hydrogen bond N7-H···N4 2.12 Å,2.56
3,C1-C2-C3-N4 -64°; C2-C3-N4-H24 86°; C2-C3-C5-O6 -43°; C3-C5-N7-C8 179°; C5-N7-C8-C9 91°; hydrogen bond N7-H···N4 2.12 Å,2.64
4,C1-C2-C3-N4 -174°; C2-C3-N4-H24 46°; C2-C3-C5-O6 -82°; C3-C5-N7-C8 -172°; C5-N7-C8-C9 86°,2.68
5,C1-C2-C3-N4 60°; C2-C3-N4-H24 152°; C2-C3-C5-O6 -68°; C3-C5-N7-C8 -179°; C5-N7-C8-C9 -89°,2.94

CC[C@H](N)C(=O)NCc1ccncc1

conformer,shape,relative energy (kJ/mol)
1,C1-C2-C3-N4 60°; C2-C3-N4-H21 38°; C2-C3-C5-O6 -69°; C3-C5-N7-C8 -171°; C5-N7-C8-C9 85°,0.00
2,C1-C2-C3-N4 63°; C2-C3-N4-H21 -37°; C2-C3-C5-O6 -42°; C3-C5-N7-C8 -178°; C5-N7-C8-C9 90°; hydrogen bond N7-H···N4 2.12 Å,1.59
3,C1-C2-C3-N4 -69°; C2-C3-N4-H21 158°; C2-C3-C5-O6 -75°; C3-C5-N7-C8 -180°; C5-N7-C8-C9 -91°,2.16
4,C1-C2-C3-N4 -64°; C2-C3-N4-H21 -36°; C2-C3-C5-O6 -45°; C3-C5-N7-C8 174°; C5-N7-C8-C9 -91°,2.48
5,C1-C2-C3-N4 -180°; C2-C3-N4-H21 163°; C2-C3-C5-O6 -87°; C3-C5-N7-C8 179°; C5-N7-C8-C9 -89°,2.89